Calculated conformers of NCN1CCN(CN)CC1 (gas phase, atoms numbered as in the SMILES, hydrogens last, from a machine-learned potential, ±0.4 kJ/mol)

{"conformer": "1", "shape": "H11-N1-C2-N3 -49°; N1-C2-N3-C4 -69°; C5-N6-C7-N8 -169°; N6-C7-N8-H21 49°; C2 on N3 equatorial; C7 on N6 equatorial", "energy_above_the_lowest_kj_per_mol": 0.0}
{"conformer": "2", "shape": "H11-N1-C2-N3 -49°; N1-C2-N3-C4 -69°; C5-N6-C7-N8 -69°; N6-C7-N8-H21 -48°; C2 on N3 equatorial; C7 on N6 equatorial", "energy_above_the_lowest_kj_per_mol": 0.1}
{"conformer": "3", "shape": "H11-N1-C2-N3 49°; N1-C2-N3-C4 -169°; C5-N6-C7-N8 64°; N6-C7-N8-H21 -60°; C2 on N3 equatorial; C7 on N6 equatorial", "energy_above_the_lowest_kj_per_mol": 1.1}
{"conformer": "4", "shape": "H11-N1-C2-N3 -49°; N1-C2-N3-C4 -69°; C5-N6-C7-N8 -67°; N6-C7-N8-H21 -70°; C2 on N3 equatorial; C7 on N6 equatorial", "energy_above_the_lowest_kj_per_mol": 1.8}
{"conformer": "5", "shape": "H11-N1-C2-N3 69°; N1-C2-N3-C4 67°; C5-N6-C7-N8 170°; N6-C7-N8-H21 172°; C2 on N3 equatorial; C7 on N6 equatorial", "energy_above_the_lowest_kj_per_mol": 3.9}